Bonds broken and formed (computed, isolated molecules, 298.15 K, bond dissociation enthalpies in kJ/mol, ±2 kJ/mol)

CS(=O)(=O)C1CCC(N)C1 + ClCl -> CS(=O)(=O)C1CC(N)CC1Cl + Cl
Broken: C-H in CS(=O)(=O)C1CCC(N)C1 410, Cl-Cl in ClCl 242
Formed: C-Cl in CS(=O)(=O)C1CC(N)CC1Cl 341, H-Cl in Cl 431
ΔH = 652 - 772 = -120 kJ/mol